Geometry (computed, isolated molecules, Å, at the energy minimum):

29
C13H16
H 2.8815 0.8170 -0.4146
C -1.5822 -3.0995 2.1353
C 0.0009 -2.6194 0.1374
H -3.0805 -4.1189 0.8433
C -1.3953 -2.6712 0.7081
H 0.5576 -3.4797 0.5228
H 2.7240 2.6753 -1.8057
H -2.3464 -2.6154 2.7233
H 0.8392 -1.1601 1.5649
C -2.0214 -4.0003 1.0110
H -1.8448 3.6263 -0.1939
H 1.5046 4.6441 -2.6584
C 1.1763 -0.4654 -0.3761
C 1.7212 2.8818 -1.4540
C 1.1353 2.0285 -0.5228
C 1.8684 0.8130 -0.0066
H -0.6270 1.6447 0.6362
H 1.0385 -0.6495 -1.4379
C -0.8455 3.4199 -0.5507
H -0.6968 -3.3841 2.6859
C -0.1585 2.3088 -0.0793
H 1.9589 0.8682 1.0803
C 1.0344 3.9940 -1.9341
H -1.4278 -4.8813 0.8152
C -0.2506 4.2663 -1.4829
H -2.0613 -1.8954 0.3533
H -0.7861 5.1286 -1.8536
H -0.0313 -2.7214 -0.9494
C 0.7146 -1.3547 0.5030
SMILES: C(=C\CC1CC1)/Cc1ccccc1

38
C14H14N8O2
C 1.7122 -2.2620 1.4142
C -2.1266 -4.3144 2.0566
N 5.0359 2.9634 0.4306
H 2.6690 -1.8860 1.0842
O -0.7551 0.2710 0.7151
C 3.1599 2.1854 -0.2155
H -0.0093 -4.1827 2.3742
C 0.9179 3.2679 -0.3142
C -1.8378 -2.2883 0.2878
H 1.4242 1.4430 0.7201
H -2.5200 -1.2726 -1.3400
N -1.1094 2.2986 -1.3358
H -2.0960 -0.0404 -3.3056
N -1.7182 2.0442 -3.3756
O 5.2119 2.1485 -0.6802
C 1.6943 1.9566 -0.2026
N 3.9985 1.6734 -1.0643
H 1.1516 3.7626 -1.2580
N -1.3019 2.9226 -2.5001
C -1.2848 0.0051 -0.3473
H 1.4525 1.2878 -1.0280
C -0.5884 3.0760 -0.2154
N 3.8134 2.9864 0.7072
H 1.6546 -2.6548 2.4200
C -3.1833 -3.8198 1.3043
N -1.7815 -1.2368 -0.6545
N -3.0474 -2.8167 0.4364
H -1.0914 4.0383 -0.2606
H -2.2843 -5.1235 2.7537
H -0.8612 2.5577 0.6978
H -4.1765 -4.2378 1.3949
C -0.8658 -3.7759 1.8553
H 1.2216 3.9382 0.4909
C -0.6814 -2.7400 0.9397
C 0.6486 -2.2165 0.6088
H 0.7529 -1.7776 -0.3759
C -1.4062 0.9783 -1.4502
C -1.7924 0.8402 -2.7679
SMILES: C=Cc1cccnc1NC(=O)c1cnnn1CCCc1nnon1

9
C3H3ClF2
C -0.4206 0.3455 0.2381
Cl 1.9866 1.1193 -0.7217
H 0.7740 -1.2886 -0.5436
H -1.3704 0.5814 0.6982
H 0.2225 2.3580 0.2518
F -1.1679 -1.5349 -0.9077
C -0.1866 -1.0878 -0.0786
C 0.4375 1.3314 0.0022
F -0.2750 -1.8245 1.0614
SMILES: FC(F)/C=C\Cl